# Vibrations, calculated (isolated molecules, harmonic)

## CSCB(C)C, C4H11BS

Vibrational wavenumbers, cm⁻¹: 74, 108, 122, 162, 172, 192, 245, 306, 341, 358, 638, 692, 747, 751, 798, 858, 891, 917, 955, 978, 1055, 1089, 1190, 1214, 1340, 1349, 1356, 1457, 1464, 1473, 1474, 1485, 1491, 1493, 3007, 3014, 3055, 3076, 3079, 3091, 3107, 3109, 3148, 3159, 3164
Zero-point energy: 378 kJ/mol
Entropy at 298.15 K (vibrations below 60 cm^-1 counted as 60): 388.6 J/(mol K)
Rotational constants (GHz): 4.019, 2.033, 1.665

## O=C(Cc1ccncc1)[C@@H](O)[C@H]1CO1, C10H11NO3

Vibrational wavenumbers, cm⁻¹: 29, 35, 61, 92, 97, 178, 199, 269, 290, 323, 366, 383, 480, 488, 498, 527, 572, 611, 677, 699, 750, 787, 813, 832, 880, 889, 904, 946, 964, 984, 1005, 1008, 1030, 1093, 1101, 1107, 1139, 1153, 1168, 1182, 1227, 1243, 1254, 1257, 1273, 1288, 1306, 1323, 1373, 1414, 1440, 1447, 1468, 1529, 1531, 1611, 1645, 1768, 3066, 3072, 3126, 3136, 3170, 3171, 3173, 3190, 3193, 3226, 3727
Zero-point energy: 522 kJ/mol
Entropy at 298.15 K (vibrations below 60 cm^-1 counted as 60): 466.0 J/(mol K)
Rotational constants (GHz): 1.029, 0.579, 0.493

## COC(=O)C/N=C\F, C4H6FNO2

Vibrational wavenumbers, cm⁻¹: 42, 68, 144, 163, 189, 250, 321, 417, 492, 583, 707, 758, 906, 940, 995, 1035, 1060, 1107, 1186, 1218, 1245, 1264, 1375, 1390, 1480, 1491, 1497, 1509, 1759, 1815, 3055, 3068, 3133, 3150, 3184, 3230
Zero-point energy: 276 kJ/mol
Entropy at 298.15 K (vibrations below 60 cm^-1 counted as 60): 381.7 J/(mol K)
Rotational constants (GHz): 4.998, 1.159, 1.078

## CC(C)C(=O)CCC(=O)c1ccc(F)cc1, C13H15FO2

Vibrational wavenumbers, cm⁻¹: 24, 27, 35, 51, 90, 111, 129, 200, 212, 218, 254, 290, 295, 310, 343, 350, 403, 421, 441, 490, 491, 554, 565, 606, 640, 680, 726, 731, 769, 832, 840, 858, 899, 927, 943, 964, 979, 981, 996, 1010, 1032, 1042, 1089, 1115, 1121, 1157, 1175, 1199, 1225, 1231, 1270, 1271, 1322, 1323, 1333, 1367, 1392, 1402, 1411, 1423, 1443, 1451, 1466, 1493, 1495, 1512, 1518, 1550, 1639, 1653, 1737, 1767, 3035, 3039, 3046, 3046, 3053, 3096, 3112, 3113, 3120, 3123, 3133, 3206, 3208, 3221, 3222
Zero-point energy: 664 kJ/mol
Entropy at 298.15 K (vibrations below 60 cm^-1 counted as 60): 529.5 J/(mol K)
Rotational constants (GHz): 1.657, 0.198, 0.190

## C[C@@H](c1nnon1)[C@@H]1CNCC[C@]1(C)O, C9H16N4O2

Vibrational wavenumbers, cm⁻¹: 49, 73, 79, 124, 180, 182, 213, 221, 238, 262, 286, 288, 301, 336, 364, 380, 436, 456, 488, 550, 578, 642, 662, 673, 705, 754, 797, 814, 835, 903, 938, 950, 959, 991, 999, 1016, 1026, 1045, 1053, 1062, 1076, 1114, 1123, 1156, 1179, 1204, 1217, 1220, 1246, 1273, 1314, 1333, 1345, 1357, 1360, 1374, 1382, 1411, 1414, 1416, 1438, 1467, 1474, 1488, 1499, 1501, 1505, 1513, 1516, 1519, 1601, 2979, 3009, 3025, 3029, 3033, 3045, 3079, 3080, 3087, 3100, 3102, 3123, 3130, 3135, 3536, 3824
Zero-point energy: 689 kJ/mol
Entropy at 298.15 K (vibrations below 60 cm^-1 counted as 60): 487.4 J/(mol K)
Rotational constants (GHz): 1.007, 0.463, 0.430

## Nc1cc(CC(=O)O)on1, C5H6N2O3

Vibrational wavenumbers, cm⁻¹: 30, 36, 136, 176, 272, 300, 353, 358, 428, 507, 612, 620, 644, 662, 695, 739, 792, 816, 906, 950, 970, 1006, 1037, 1146, 1149, 1170, 1235, 1263, 1338, 1438, 1456, 1510, 1565, 1651, 1680, 1828, 3060, 3096, 3303, 3565, 3670, 3773
Zero-point energy: 311 kJ/mol
Entropy at 298.15 K (vibrations below 60 cm^-1 counted as 60): 396.7 J/(mol K)
Rotational constants (GHz): 3.734, 0.716, 0.604